## Conformers (computed, isolated molecules, atoms numbered as in the SMILES, hydrogens last, ±0.4 kJ/mol)

### C=C(C)/C=C/[S@](C)=O

{"conformer": "1", "shape": "C1-C2-C4-C5 179°; C4-C5-S6-C7 118°", "delta_e_kj_per_mol": 0.0}
{"conformer": "2", "shape": "C1-C2-C4-C5 -179°; C4-C5-S6-C7 -120°", "delta_e_kj_per_mol": 5.8}
{"conformer": "3", "shape": "C1-C2-C4-C5 -36°; C4-C5-S6-C7 119°", "delta_e_kj_per_mol": 12.0}
{"conformer": "4", "shape": "C1-C2-C4-C5 36°; C4-C5-S6-C7 117°", "delta_e_kj_per_mol": 12.5}
{"conformer": "5", "shape": "C1-C2-C4-C5 -35°; C4-C5-S6-C7 -120°", "delta_e_kj_per_mol": 18.6}

### C=C(C)/C=C\[S@](C)=O

{"conformer": "1", "shape": "C1-C2-C4-C5 179°; C4-C5-S6-C7 -105°", "delta_e_kj_per_mol": 0.0}
{"conformer": "2", "shape": "C1-C2-C4-C5 43°; C4-C5-S6-C7 -114°", "delta_e_kj_per_mol": 2.7}
{"conformer": "3", "shape": "C1-C2-C4-C5 -45°; C4-C5-S6-C7 -155°", "delta_e_kj_per_mol": 3.6}
{"conformer": "4", "shape": "C1-C2-C4-C5 -43°; C4-C5-S6-C7 -71°", "delta_e_kj_per_mol": 7.7}
{"conformer": "5", "shape": "C1-C2-C4-C5 -87°; C4-C5-S6-C7 95°", "delta_e_kj_per_mol": 15.8}

### C=C(C)/C=C/c1ccc(N)cc1

{"conformer": "1", "shape": "C1-C2-C4-C5 179°; C4-C5-C6-C7 172°; C8-C9-N10-H22 -27°", "delta_e_kj_per_mol": 0.0}
{"conformer": "2", "shape": "C1-C2-C4-C5 -33°; C4-C5-C6-C7 -12°; C8-C9-N10-H22 -27°", "delta_e_kj_per_mol": 13.0}